Conformers, calculated (isolated molecules, atoms numbered as in the SMILES, hydrogens last, from a machine-learned potential, ±0.4 kJ/mol)

CS(=O)(=O)COC(=O)NC[N+](=O)[O-]

conformer: shape | relative energy (kJ/mol)
- 1: C1-S2-C5-O6 -65°; S2-C5-O6-C7 98°; C5-O6-C7-O8 3°; O6-C7-N9-C10 166°; C7-N9-C10-N11 -73° | 0.0
- 2: C1-S2-C5-O6 -77°; S2-C5-O6-C7 94°; C5-O6-C7-O8 -2°; O6-C7-N9-C10 -167°; C7-N9-C10-N11 76° | 5.2
- 3: C1-S2-C5-O6 66°; S2-C5-O6-C7 -101°; C5-O6-C7-O8 -3°; O6-C7-N9-C10 -20°; C7-N9-C10-N11 -71° | 5.9

CSCNC(=O)OCC(=O)O

- 1: C1-S2-C3-N4 66°; S2-C3-N4-C5 -100°; C3-N4-C5-O6 -12°; N4-C5-O7-C8 -174°; C5-O7-C8-C9 73° | 0.0
- 2: C1-S2-C3-N4 65°; S2-C3-N4-C5 -104°; C3-N4-C5-O6 -6°; N4-C5-O7-C8 172°; C5-O7-C8-C9 -74° | 5.7
- 3: C1-S2-C3-N4 -65°; S2-C3-N4-C5 101°; C3-N4-C5-O6 12°; N4-C5-O7-C8 -180°; C5-O7-C8-C9 -71° | 6.3
- 4: C1-S2-C3-N4 65°; S2-C3-N4-C5 -101°; C3-N4-C5-O6 -10°; N4-C5-O7-C8 176°; C5-O7-C8-C9 -71° | 8.9
- 5: C1-S2-C3-N4 -69°; S2-C3-N4-C5 163°; C3-N4-C5-O6 166°; N4-C5-O7-C8 173°; C5-O7-C8-C9 -75° | 16.4

CSCNC(=O)OCC(C)C

- 1: C1-S2-C3-N4 64°; S2-C3-N4-C5 -98°; C3-N4-C5-O6 -15°; N4-C5-O7-C8 -178°; C5-O7-C8-C9 81° | 0.0
- 2: C1-S2-C3-N4 64°; S2-C3-N4-C5 -100°; C3-N4-C5-O6 -13°; N4-C5-O7-C8 176°; C5-O7-C8-C9 -83° | 0.7
- 3: C1-S2-C3-N4 64°; S2-C3-N4-C5 -99°; C3-N4-C5-O6 -13°; N4-C5-O7-C8 177°; C5-O7-C8-C9 170° | 1.9
- 4: C1-S2-C3-N4 65°; S2-C3-N4-C5 -98°; C3-N4-C5-O6 -12°; N4-C5-O7-C8 178°; C5-O7-C8-C9 179° | 3.1
- 5: C1-S2-C3-N4 64°; S2-C3-N4-C5 -100°; C3-N4-C5-O6 -12°; N4-C5-O7-C8 174°; C5-O7-C8-C9 -105° | 3.3

CSCNC(=O)OCC(F)(F)F

- 1: C1-S2-C3-N4 -64°; S2-C3-N4-C5 100°; C3-N4-C5-O6 11°; N4-C5-O7-C8 176°; C5-O7-C8-C9 -104° | 0.0
- 2: C1-S2-C3-N4 67°; S2-C3-N4-C5 -103°; C3-N4-C5-O6 -9°; N4-C5-O7-C8 174°; C5-O7-C8-C9 -106° | 2.1
- 3: C1-S2-C3-N4 66°; S2-C3-N4-C5 -102°; C3-N4-C5-O6 -11°; N4-C5-O7-C8 178°; C5-O7-C8-C9 169° | 2.6
- 4: C1-S2-C3-N4 66°; S2-C3-N4-C5 -96°; C3-N4-C5-O6 167°; N4-C5-O7-C8 180°; C5-O7-C8-C9 -173° | 7.9